# Electron affinities of radicals (calculated, isolated molecules, 298.15 K, ±0.02 eV)

radical	anion	electron affinity (eV)
[O]CC(O)CC1CC1	[O-]CC(O)CC1CC1	2.381
[O]C(CO)CC1CC1	[O-]C(CO)CC1CC1	2.504
[O]CC(O)Cc1ccco1	[O-]CC(O)Cc1ccco1	2.595
[O]C(CO)Cc1ccco1	[O-]C(CO)Cc1ccco1	2.648
[O]CC(O)Cc1ccc(F)cc1	[O-]CC(O)Cc1ccc(F)cc1	2.659
[O]CC(O)CBr	[O-]CC(O)CBr	2.727
[O]CC(O)Cc1ccncc1	[O-]CC(O)Cc1ccncc1	2.729
[O]C(CO)CCO	[O-]C(CO)CCO	2.772
[O]C(CO)Cc1ccc(F)cc1	[O-]C(CO)Cc1ccc(F)cc1	2.824
[O]C(C(O)Cc1ccc(Cl)cc1)C1CC1	[O-]C(C(O)Cc1ccc(Cl)cc1)C1CC1	2.854
[O]C(CO)CBr	[O-]C(CO)CBr	2.861
[O]C(CO)Cc1ccncc1	[O-]C(CO)Cc1ccncc1	2.927
[O]C(Cc1ccc(Cl)cc1)C(O)C1CC1	[O-]C(Cc1ccc(Cl)cc1)C(O)C1CC1	2.977
[O]CC(O)CCO	[O-]CC(O)CCO	3.028
[O]C(c1ccc(F)cc1)C(O)Cc1ccncc1	[O-]C(c1ccc(F)cc1)C(O)Cc1ccncc1	3.169
OC(C[S])C(O)OC(F)(F)F	OC(C[S-])C(O)OC(F)(F)F	3.191
[O]C(c1cccs1)C(O)CCO	[O-]C(c1cccs1)C(O)CCO	3.196
[O]C(Cc1ccncc1)C(O)c1ccc(F)cc1	[O-]C(Cc1ccncc1)C(O)c1ccc(F)cc1	3.207
[O]C(CCO)C(O)c1cccs1	[O-]C(CCO)C(O)c1cccs1	3.345
[O]C(CF)C(O)OC(F)(F)F	[O-]C(CF)C(O)OC(F)(F)F	3.459
[O]C(CCCO)C(O)C(F)(F)F	[O-]C(CCCO)C(O)C(F)(F)F	3.604
[O]C(C(O)CCCO)C(F)(F)F	[O-]C(C(O)CCCO)C(F)(F)F	3.606